Bond lengths and angles of C=C[C@@](C)(C1CCCC1)[C@@]12CC[C@@H](OCC)C[C@H]1NCSC2 (calculated, gas phase, atoms numbered as in the SMILES, hydrogens last)

bond     length (Å)
C1=C2    1.333
C2-C3    1.515
C3-C4    1.535
C3-C5    1.565
C5-C6    1.548
C6-C7    1.545
C7-C8    1.532
C8-C9    1.525
C3-C10   1.605
C10-C11  1.556
C11-C12  1.536
C12-C13  1.524
C13-O14  1.416
O14-C15  1.414
C15-C16  1.510
C13-C17  1.516
C17-C18  1.519
C18-N19  1.459
N19-C20  1.448
C20-S21  1.804
S21-C22  1.808
C9-C5    1.537
C18-C10  1.556
C22-C10  1.549

angle      value (degrees)
C1-C2-C3   127.3
C2-C3-C4   108.8
C2-C3-C5   106.2
C2-C3-C10  111.4
C4-C3-C5   106.3
C4-C3-C10  113.0
C5-C3-C10  110.7
C3-C5-C6   114.1
C3-C5-C9   119.4
C6-C5-C9   102.7
C5-C6-C7   106.3
C6-C7-C8   105.4
C7-C8-C9   103.2
C8-C9-C5   102.5